Calculated forces (±0.009 eV/Å), one bond to hydrogen stretched or pressed. Atoms in the order of the SMILES, hydrogens last

molecule                          bond    relaxed length (Å)  length (Å)  force on H, away from its neighbour (eV/Å)  energy above the relaxed shape (eV)
O=C(CS)OC(=O)CCCl                 S4–H13  1.337               1.605       -3.562                                      0.600
C=C(C)[C@H](O)C(=O)Cc1ccc(Cl)cc1  C4–H21  1.098               1.010       3.563                                       0.144
N/C=C/C(=O)CC(=O)O                C6–H15  1.093               1.421       -4.375                                      0.971
CCCC(=O)/N=C\F                    C1–H9   1.089               0.959       6.342                                       0.361